# Geometry and vibrations of O=C[C@@H](CCF)CC(=O)O, C6H9FO3, computed (gas phase, Å, at the energy minimum)

19
O=C[C@@H](CCF)CC(=O)O
H 1.599 -0.398 -1.251
O -1.331 2.598 0.682
H 1.389 -0.271 1.791
H -1.430 2.973 1.566
H -1.965 0.486 -0.879
C -0.953 0.579 -0.472
C -1.105 1.285 0.849
H 1.569 -1.820 -0.239
C -0.821 -1.698 -1.431
C 1.829 -0.011 0.830
C 1.217 -0.790 -0.306
C -0.306 -0.798 -0.333
F 1.617 1.357 0.639
H -0.689 -1.228 0.601
H -1.921 -1.697 -1.551
O -1.078 0.756 1.930
H 2.907 -0.160 0.865
O -0.129 -2.386 -2.138
H -0.398 1.221 -1.154

Frequencies (harmonic, cm-1): 68, 70, 91, 105, 154, 180, 226, 274, 331, 355, 454, 486, 529, 628, 664, 699, 819, 854, 889, 908, 969, 988, 1070, 1100, 1123, 1170, 1177, 1214, 1263, 1284, 1303, 1333, 1346, 1407, 1429, 1432, 1436, 1463, 1477, 1520, 1783, 1815, 2908, 3013, 3033, 3053, 3069, 3100, 3118, 3128, 3771
Zero-point energy: 4.096 eV
Entropy at 298.15 K (vibrations below 60 cm^-1 counted as 60): 425.0 J/(mol K)
Rotational constants (GHz): 1.855, 0.941, 0.725